Enthalpies of isomers of C13H11F3 (calculated, isolated molecules, 298.15 K, machine-learned potential, ±0.3 kcal/mol)

isomer,ΔH relative to the lowest isomer listed (kcal/mol)
CC#C/C=C\Cc1ccc(C(F)(F)F)cc1,0.0
CC#C/C=C/Cc1ccc(C(F)(F)F)cc1,0.9